Tautomeric equilibria, calculated (isolated molecules, 298.15 K, ±0.02 eV)

tautomer A	tautomer B	ΔH (A to B) (eV)	ΔG (A to B) (eV)	B at equilibrium (%)
CC(=O)CC(=S)CO	CC(=O)C=C(S)CO	-0.086	-0.106	98
CC(=O)CC(=S)CO	C=C(O)CC(S)=CO	0.318	0.317	<1
CC(=O)CC(=S)CO	CC(=O)CC(S)=CO	-0.145	-0.165	>99
CC(=O)CC(=S)CO	C=C(O)CC(=S)CO	0.564	0.582	<1
CC(=O)CC(=S)S(C)(=O)=O	CC(O)=CC(=S)S(C)(=O)=O	-0.222	-0.186	>99
CC(=O)CC(=S)S(C)(=O)=O	C=C(O)CC(=S)S(C)(=O)=O	0.444	0.485	<1
CC(=O)CC(=S)S(C)(=O)=O	CC(=O)C=C(S)S(C)(=O)=O	-0.171	-0.161	>99
CC(=O)CC(=S)S(C)(=O)=O	C=C(O)C=C(S)S(C)(=O)=O	0.298	0.325	<1
CC(=O)CC(=S)[Si](C)(C)C	C=C(O)CC(=S)[Si](C)(C)C	0.493	0.516	<1
CC(=O)CC(=S)[Si](C)(C)C	C=C(O)C=C(S)[Si](C)(C)C	0.329	0.341	<1
CC(=O)CC(=S)[Si](C)(C)C	CC(=O)C=C(S)[Si](C)(C)C	-0.259	-0.263	>99
CC(=O)CC(=S)[Si](C)(C)C	CC(O)=CC(=S)[Si](C)(C)C	-0.241	-0.207	>99
CC(=O)CC(=S)c1ccncc1	CC(=O)C=C(S)c1ccncc1	-0.197	-0.206	>99
CC(=O)CC(=S)c1ccncc1	C=C(O)C=C(S)c1ccncc1	0.500	0.484	<1
CC(=O)CC(=S)c1ccncc1	C=C(O)CC(=S)c1ccncc1	0.521	0.534	<1
CC(=O)CC(=S)c1ccncc1	CC(O)=CC(=S)c1ccncc1	-0.238	-0.215	>99
CC(=O)CCC(=S)NC(C)=O	CC(=O)NC(=S)CC=C(C)O	0.394	0.426	<1
CC(=O)CCC(=S)NC(C)=O	C=C(O)CCC(S)=NC(=C)O	1.622	1.678	<1
CC(=O)CCC(=S)NC(C)=O	CC(=O)CCC(=S)N=C(C)O	0.468	0.478	<1
CC(=O)CCC(=S)NC(C)=O	C=C(O)CC=C(S)NC(C)=O	0.898	0.912	<1
CC(=O)NC(=S)Cc1ccco1	CC(O)=NC(=S)Cc1ccco1	0.362	0.367	<1
CC(=O)NC(=S)Cc1ccco1	C=C(O)NC(=S)Cc1ccco1	0.653	0.692	<1
CC(=O)NC(=S)Cc1ccco1	CC(=O)N=C(S)Cc1ccco1	0.372	0.350	<1
CC(=O)NC(=S)Cc1ccco1	CC(=O)NC(S)=Cc1ccco1	0.168	0.155	<1
CC(=O)NCC(=S)C(F)(F)F	CC(=O)NC=C(S)C(F)(F)F	-0.405	-0.404	>99
CC(=O)NCC(=S)C(F)(F)F	C=C(O)NCC(=S)C(F)(F)F	1.056	1.099	<1
CC(=O)NCC(=S)C(F)(F)F	CC(O)=NCC(=S)C(F)(F)F	0.671	0.732	<1
CC(=O)NCC(=S)C(F)(F)F	C=C(O)NC=C(S)C(F)(F)F	0.702	0.731	<1
CC(=O)NCC(=S)c1ccc(C#N)cc1	C=C(O)NCC(=S)c1ccc(C#N)cc1	1.145	1.165	<1
CC(=O)NCC(=S)c1ccc(C#N)cc1	CC(O)=NC=C(S)c1ccc(C#N)cc1	0.309	0.302	<1
CC(=O)NCC(=S)c1ccc(C#N)cc1	C=C(O)NC=C(S)c1ccc(C#N)cc1	0.826	0.821	<1
CC(=O)NCC(=S)c1ccc(C#N)cc1	CC(O)=NCC(=S)c1ccc(C#N)cc1	0.537	0.578	<1
CC(=O)NCC=S	C=C(O)NCC=S	1.152	1.181	<1
CC(=O)NCC=S	CC(O)=NC=CS	0.298	0.309	<1
CC(=O)NCC=S	C=C(O)NC=CS	0.852	0.853	<1
CC(=O)NCC=S	CC(O)=NCC=S	0.639	0.646	<1
CC(=O)OC(=S)CC(C)(C)C	C=C(O)OC(=S)CC(C)(C)C	0.776	0.817	<1
CC(=O)OC(=S)CC(C)(C)C	CC(=O)OC(S)=CC(C)(C)C	0.220	0.201	<1
CC(=O)OC(=S)CC(C)(C)C	C=C(O)OC(S)=CC(C)(C)C	1.350	1.340	<1
CC(=O)OC(=S)CS	C=C(O)OC(=S)CS	0.816	0.841	<1
CC(=O)OC(=S)CS	C=C(O)OC(S)C=S	1.397	1.412	<1
CC(=O)OC(=S)CS	CC(=O)OC(S)C=S	0.207	0.199	<1
CC(=O)OC(=S)CS	C=C(O)OC(S)=CS	1.155	1.165	<1
CC(=O)OC(C)=S	C=C(S)OC(C)=O	0.318	0.310	<1
CC(=O)OC(C)=S	C=C(O)OC(C)=S	0.777	0.813	<1
CC(=O)OC(C)=S	C=C(O)OC(=C)S	1.398	1.410	<1